Computed bonds broken and formed (gas phase, 298.15 K, bond dissociation enthalpies in kcal/mol, ±0.5 kcal/mol)

[C-]#[N+]CC(C)(C)C + F -> CF + [C-]#[N+]CC(C)C
Broken: C-C in [C-]#[N+]CC(C)(C)C 89.2, F-H in F 136.3
Formed: C-F in CF 110.3, C-H in [C-]#[N+]CC(C)C 98.2
ΔH = 225.5 - 208.5 = 17.0 kcal/mol